Computed proton affinities (isolated molecules, 298.15 K, from a machine-learned potential, ±0.5 kcal/mol)

**C=C(C)C(=N)CC#CC**

ion formed	atom	proton affinity (kcal/mol)
C=C(C)C(=[NH2+])CC#CC	N	230.4

**C=C(C)C(=N)COC**

ion formed	atom	proton affinity (kcal/mol)
C=C(C)C(=[NH2+])COC	N	230.7

**C=C(C)C(C)=N**

ion formed	atom	proton affinity (kcal/mol)
C=C(C)C(C)=[NH2+]	N	227.2

**C=C(C)CC(=N)[N+](=O)[O-]**

ion formed	atom	proton affinity (kcal/mol)
C=C(C)CC(=[NH2+])[N+](=O)[O-]	N	201.0